Computed reaction thermochemistry (gas phase, 298.15 K, from a machine-learned potential, ±0.03 eV)

reaction: ΔH (eV); ΔG (eV)
CCC(Cl)Oc1ccccc1 + chlorine, ClCl ⇌ ClCCC(Cl)Oc1ccccc1 + hydrogen chloride, Cl: -1.186; -1.166
CCC(Cl)Oc1ccccc1 + chlorine, ClCl ⇌ CCC(Cl)(Cl)Oc1ccccc1 + hydrogen chloride, Cl: -1.150; -1.102
CCC(Cl)S(C)(=O)=O + water, O ⇌ CCC(O)S(C)(=O)=O + hydrogen chloride, Cl: 0.028; 0.057
CCC(Cl)S(C)(=O)=O + chlorine, ClCl ⇌ CC(Cl)C(Cl)S(C)(=O)=O + hydrogen chloride, Cl: -1.182; -1.136